**Conformers, computed (isolated molecules, atoms numbered as in the SMILES, hydrogens last, ±0.004 eV)**

C=C(C)/C=N/C(=O)CCCl

| conformer | shape | energy above the lowest (eV) |
| --- | --- | --- |
| 1 | C1-C2-C4-N5 179°; C4-N5-C6-O7 -53°; N5-C6-C8-C9 -45°; C6-C8-C9-Cl10 -60° | 0.000 |
| 2 | C1-C2-C4-N5 -179°; C4-N5-C6-O7 49°; N5-C6-C8-C9 158°; C6-C8-C9-Cl10 -70° | 0.006 |
| 3 | C1-C2-C4-N5 179°; C4-N5-C6-O7 -53°; N5-C6-C8-C9 -150°; C6-C8-C9-Cl10 69° | 0.007 |
| 4 | C1-C2-C4-N5 -179°; C4-N5-C6-O7 -1°; N5-C6-C8-C9 180°; C6-C8-C9-Cl10 -180° | 0.043 |
| 5 | C1-C2-C4-N5 -179°; C4-N5-C6-O7 45°; N5-C6-C8-C9 -75°; C6-C8-C9-Cl10 179° | 0.054 |

C=C(C)/C=N\C(=O)CCCl

| conformer | shape | energy above the lowest (eV) |
| --- | --- | --- |
| 1 | C1-C2-C4-N5 179°; C4-N5-C6-O7 -74°; N5-C6-C8-C9 -172°; C6-C8-C9-Cl10 77° | 0.000 |
| 2 | C1-C2-C4-N5 179°; C4-N5-C6-O7 -81°; N5-C6-C8-C9 -176°; C6-C8-C9-Cl10 178° | 0.012 |
| 3 | C1-C2-C4-N5 -178°; C4-N5-C6-O7 -71°; N5-C6-C8-C9 -22°; C6-C8-C9-Cl10 -69° | 0.026 |
| 4 | C1-C2-C4-N5 178°; C4-N5-C6-O7 -79°; N5-C6-C8-C9 96°; C6-C8-C9-Cl10 178° | 0.058 |